**Calculated enthalpies of homolysis (gas phase, 298.15 K, ±0.7 kcal/mol)**

**CCOc1cccc(N(C(=O)c2nncc(C)n2)P(C)C)c1**

| bond | radicals formed | enthalpy of homolysis (kcal/mol) |
| --- | --- | --- |
| C-C | [CH3] (methyl radical) + [CH2]Oc1cccc(N(C(=O)c2nncc(C)n2)P(C)C)c1 | 89.8 |
| C-O | [CH2]C (ethyl radical) + Cc1cnnc(C(=O)N(c2cccc([O])c2)P(C)C)n1 | 67.8 |
| C-O | CC[O] + Cc1cnnc(C(=O)N(c2c[c]ccc2)P(C)C)n1 | 102.6 |
| C-N | CCOc1c[c]ccc1 + Cc1cnnc(C(=O)[N]P(C)C)n1 | 90.1 |
| C-N | CCOc1cccc([N]P(C)C)c1 + Cc1cnnc([C]=O)n1 | 80.4 |
| C-C | CCOc1cccc(N([C]=O)P(C)C)c1 + Cc1cnn[c]n1 | 92.9 |
| C-C | CCOc1cccc(N(C(=O)c2n[c]cnn2)P(C)C)c1 + [CH3] (methyl radical) | 100.0 |
| N-P | CCOc1cccc([N]C(=O)c2nncc(C)n2)c1 + C[P]C | 72.1 |
| C-P | CCOc1cccc(N([P]C)C(=O)c2nncc(C)n2)c1 + [CH3] (methyl radical) | 74.6 |
| C-H | [CH2]COc1cccc(N(C(=O)c2nncc(C)n2)P(C)C)c1 + [H] (hydrogen atom) | 102.9 |
| C-H | C[CH]Oc1cccc(N(C(=O)c2nncc(C)n2)P(C)C)c1 + [H] (hydrogen atom) | 96.6 |
| C-H | CCOc1[c]ccc(N(C(=O)c2nncc(C)n2)P(C)C)c1 + [H] (hydrogen atom) | 115.1 |
| C-H | CCOc1c[c]cc(N(C(=O)c2nncc(C)n2)P(C)C)c1 + [H] (hydrogen atom) | 112.9 |
| C-H | CCOc1cc[c]c(N(C(=O)c2nncc(C)n2)P(C)C)c1 + [H] (hydrogen atom) | 114.7 |
| C-H | CCOc1cccc(N(C(=O)c2nn[c]c(C)n2)P(C)C)c1 + [H] (hydrogen atom) | 108.2 |
| C-H | [CH2]c1cnnc(C(=O)N(c2cccc(OCC)c2)P(C)C)n1 + [H] (hydrogen atom) | 91.5 |
| C-H | [CH2]P(C)N(C(=O)c1nncc(C)n1)c1cccc(OCC)c1 + [H] (hydrogen atom) | 98.6 |
| C-H | CCOc1[c]c(N(C(=O)c2nncc(C)n2)P(C)C)ccc1 + [H] (hydrogen atom) | 113.7 |

**CCOc1cccc(NS(=O)(=O)c2nnn[nH]2)c1**

| bond | radicals formed | enthalpy of homolysis (kcal/mol) |
| --- | --- | --- |
| C-C | [CH3] (methyl radical) + [CH2]Oc1cccc(NS(=O)(=O)c2nnn[nH]2)c1 | 88.9 |
| C-O | [CH2]C (ethyl radical) + [O]c1cccc(NS(=O)(=O)c2nnn[nH]2)c1 | 69.8 |
| C-O | CC[O] + O=S(=O)(Nc1c[c]ccc1)c1nnn[nH]1 | 102.9 |
| C-N | CCOc1c[c]ccc1 + [NH]S(=O)(=O)c1nnn[nH]1 | 108.7 |
| N-S | CCOc1cccc([NH])c1 + O=[S](=O)c1nnn[nH]1 | 67.0 |
| C-S | CCOc1cccc(N[S](=O)=O)c1 + [c]1nnn[nH]1 | 87.6 |
| C-H | [CH2]COc1cccc(NS(=O)(=O)c2nnn[nH]2)c1 + [H] (hydrogen atom) | 101.9 |
| C-H | C[CH]Oc1cccc(NS(=O)(=O)c2nnn[nH]2)c1 + [H] (hydrogen atom) | 96.4 |
| C-H | CCOc1[c]ccc(NS(=O)(=O)c2nnn[nH]2)c1 + [H] (hydrogen atom) | 113.3 |
| C-H | CCOc1c[c]cc(NS(=O)(=O)c2nnn[nH]2)c1 + [H] (hydrogen atom) | 113.2 |
| C-H | CCOc1cc[c]c(NS(=O)(=O)c2nnn[nH]2)c1 + [H] (hydrogen atom) | 115.5 |
| N-H | CCOc1cccc([N]S(=O)(=O)c2nnn[nH]2)c1 + [H] (hydrogen atom) | 91.6 |
| N-H | CCOc1cccc(NS(=O)(=O)C2=NN=N[N]2)c1 + [H] (hydrogen atom) | 116.0 |
| C-H | CCOc1[c]c(NS(=O)(=O)c2nnn[nH]2)ccc1 + [H] (hydrogen atom) | 113.7 |